## Conformers of NCc1ccc(C(=O)O)s1 (computed, gas phase, atoms numbered as in the SMILES, hydrogens last, ±0.1 kcal/mol)

conformer,shape,relative energy (kcal/mol)
1,H11-N1-C2-C3 54°; N1-C2-C3-C4 -100°; C5-C6-C7-O8 -180°; C6-C7-O9-H17 -180°,0.00
2,H11-N1-C2-C3 57°; N1-C2-C3-C4 -91°; C5-C6-C7-O8 1°; C6-C7-O9-H17 -180°,0.10
3,H11-N1-C2-C3 -173°; N1-C2-C3-C4 27°; C5-C6-C7-O8 -179°; C6-C7-O9-H17 180°,0.29
4,H11-N1-C2-C3 174°; N1-C2-C3-C4 -28°; C5-C6-C7-O8 0°; C6-C7-O9-H17 180°,0.39
5,H11-N1-C2-C3 -53°; N1-C2-C3-C4 101°; C5-C6-C7-O8 -179°; C6-C7-O9-H17 1°,5.47

17
NCc1ccc(C(=O)O)s1 conformer 1, 0.00 kcal/mol
N 2.7033 -0.7469 -1.6329
C 1.6893 0.2908 -1.8052
C 0.5372 0.2304 -0.8424
C -0.7128 -0.2898 -1.0681
C -1.5392 -0.2550 0.0796
C -0.8983 0.2931 1.1610
C -1.4061 0.5056 2.5157
O -0.7786 1.0048 3.4168
O -2.6769 0.0749 2.6577
S 0.7048 0.7721 0.7771
H 2.2646 -1.6588 -1.6569
H 3.1328 -0.6633 -0.7204
H 2.1850 1.2585 -1.7378
H 1.2867 0.2104 -2.8145
H -1.0202 -0.6780 -2.0277
H -2.5572 -0.6085 0.1233
H -2.9146 0.2598 3.5748

17
NCc1ccc(C(=O)O)s1 conformer 2, 0.10 kcal/mol
N 0.1190 -2.8790 -1.3859
C 0.9982 -2.1763 -0.4536
C 0.6228 -0.7490 -0.1688
C 1.0501 0.3770 -0.8294
C 0.4370 1.5595 -0.3566
C -0.4503 1.3149 0.6603
C -1.2340 2.3357 1.3586
O -1.1978 3.5147 1.1129
O -2.0181 1.8097 2.3241
S -0.5292 -0.3590 1.0403
H 0.0739 -2.3706 -2.2598
H -0.8251 -2.8999 -1.0215
H 1.0306 -2.7468 0.4740
H 2.0066 -2.1856 -0.8662
H 1.7813 0.3468 -1.6239
H 0.6253 2.5558 -0.7252
H -2.4901 2.5521 2.7207

17
NCc1ccc(C(=O)O)s1 conformer 3, 0.29 kcal/mol
N 0.7606 -0.8698 -2.9681
C 0.4234 -1.5904 -1.7456
C 0.1041 -0.6184 -0.6483
C -0.3941 0.6537 -0.7750
C -0.6098 1.2772 0.4766
C -0.2691 0.4663 1.5294
C -0.3404 0.7420 2.9622
O -0.0105 -0.0282 3.8309
O -0.8247 1.9747 3.2236
S 0.3232 -1.0539 0.9946
H 0.8652 -1.5184 -3.7357
H 1.6456 -0.3926 -2.8577
H -0.4597 -2.1977 -1.9512
H 1.2046 -2.2756 -1.3987
H -0.5895 1.1039 -1.7350
H -0.9963 2.2750 0.6124
H -0.8324 2.0522 4.1856

17
NCc1ccc(C(=O)O)s1 conformer 4, 0.39 kcal/mol
N -2.0062 0.6834 2.3625
C -1.3937 -0.5178 1.8065
C -0.5776 -0.1647 0.5982
C -0.7654 0.8864 -0.2637
C 0.1751 0.8966 -1.3195
C 1.0634 -0.1452 -1.2421
C 2.1519 -0.4015 -2.1850
O 2.3969 0.2730 -3.1532
O 2.8718 -1.4960 -1.8538
S 0.7541 -1.1355 0.1286
H -2.6360 0.4371 3.1133
H -1.2950 1.2869 2.7541
H -0.7639 -1.0687 2.5138
H -2.1976 -1.1929 1.5082
H -1.5509 1.6119 -0.1260
H 0.2182 1.6276 -2.1118
H 3.5546 -1.5805 -2.5302